# Computed conformers of COc1ccc(COCOCC(N)=O)cc1 (isolated molecules, atoms numbered as in the SMILES, hydrogens last, machine-learned potential, ±0.4 kJ/mol)

conformer: shape, ΔE (kJ/mol)
1: C1-O2-C3-C4 -1°; C5-C6-C7-O8 -120°; C6-C7-O8-C9 62°; C7-O8-C9-O10 65°; O8-C9-O10-C11 64°, 0.00
2: C1-O2-C3-C4 179°; C5-C6-C7-O8 -115°; C6-C7-O8-C9 62°; C7-O8-C9-O10 64°; O8-C9-O10-C11 68°, 3.00
3: C1-O2-C3-C4 3°; C5-C6-C7-O8 -61°; C6-C7-O8-C9 -68°; C7-O8-C9-O10 139°; O8-C9-O10-C11 -77°, 4.32
4: C1-O2-C3-C4 -1°; C5-C6-C7-O8 -133°; C6-C7-O8-C9 -179°; C7-O8-C9-O10 66°; O8-C9-O10-C11 64°, 5.55
5: C1-O2-C3-C4 -180°; C5-C6-C7-O8 107°; C6-C7-O8-C9 179°; C7-O8-C9-O10 68°; O8-C9-O10-C11 69°, 7.31